Bonds broken and formed (computed, gas phase, 298.15 K, bond dissociation enthalpies in kJ/mol, machine-learned potential, ±1.9 kJ/mol)

CC(=O)CC#N + ClCl (chlorine) -> CC(=O)C(Cl)C#N + Cl (hydrogen chloride)
Broken: C-H in CC(=O)CC#N 373.0, Cl-Cl in ClCl (chlorine) 242.0
Formed: C-Cl in CC(=O)C(Cl)C#N 272.2, H-Cl in Cl (hydrogen chloride) 431.1
ΔH = 615.0 - 703.3 = -88.3 kJ/mol